**Conformers, calculated (gas phase, atoms numbered as in the SMILES, hydrogens last, machine-learned potential, ±0.4 kJ/mol)**

CP(C)C/C(CO)=N/O

conformer,shape,energy above the lowest (kJ/mol)
1,C1-P2-C4-C5 178°; P2-C4-C5-C6 68°; C4-C5-C6-O7 7°; C5-C6-O7-H20 -67°; C5-N8-O9-H21 179°,0.00
2,C1-P2-C4-C5 53°; P2-C4-C5-C6 -82°; C4-C5-C6-O7 118°; C5-C6-O7-H20 61°; C5-N8-O9-H21 -179°; hydrogen bond O7-H···O9 2.05 Å,4.01
3,C1-P2-C4-C5 -76°; P2-C4-C5-C6 -68°; C4-C5-C6-O7 -118°; C5-C6-O7-H20 -60°; C5-N8-O9-H21 -180°; hydrogen bond O7-H···O9 2.09 Å,4.57
4,C1-P2-C4-C5 -66°; P2-C4-C5-C6 -62°; C4-C5-C6-O7 117°; C5-C6-O7-H20 61°; C5-N8-O9-H21 -179°; hydrogen bond O7-H···O9 2.07 Å,5.49
5,C1-P2-C4-C5 56°; P2-C4-C5-C6 86°; C4-C5-C6-O7 116°; C5-C6-O7-H20 60°; C5-N8-O9-H21 179°; hydrogen bond O7-H···O9 2.10 Å,7.61

CP(C)C/C(F)=N\O

conformer,shape,energy above the lowest (kJ/mol)
1,C1-P2-C4-C5 51°; P2-C4-C5-F6 83°; C5-N7-O8-H17 -177°,0.00
2,C1-P2-C4-C5 -174°; P2-C4-C5-F6 -77°; C5-N7-O8-H17 177°,4.69
3,C1-P2-C4-C5 72°; P2-C4-C5-F6 -85°; C5-N7-O8-H17 -180°,6.49

CS(=O)(=O)/C(CN)=N\O

conformer,shape,energy above the lowest (kJ/mol)
1,C1-S2-C5-C6 -86°; S2-C5-C6-N7 70°; C5-C6-N7-H15 -164°; C5-N8-O9-H17 11°; hydrogen bond O9-H···O4 1.75 Å,0.00
2,C1-S2-C5-C6 116°; S2-C5-C6-N7 -66°; C5-C6-N7-H15 -160°; C5-N8-O9-H17 -178°; hydrogen bond N7-H···O3 2.30 Å,1.52
3,C1-S2-C5-C6 125°; S2-C5-C6-N7 173°; C5-C6-N7-H15 -60°; C5-N8-O9-H17 -177°,5.27
4,C1-S2-C5-C6 125°; S2-C5-C6-N7 -172°; C5-C6-N7-H15 -48°; C5-N8-O9-H17 -179°,9.87

CS(=O)(=O)/C(COc1ccccc1)=N/O

conformer,shape,energy above the lowest (kJ/mol)
1,C1-S2-C5-C6 -80°; S2-C5-C6-O7 57°; C5-C6-O7-C8 73°; C6-O7-C8-C9 -178°; C5-N14-O15-H26 -179°,0.00
2,C1-S2-C5-C6 164°; S2-C5-C6-O7 49°; C5-C6-O7-C8 70°; C6-O7-C8-C9 6°; C5-N14-O15-H26 179°,2.86
3,C1-S2-C5-C6 85°; S2-C5-C6-O7 -73°; C5-C6-O7-C8 178°; C6-O7-C8-C9 179°; C5-N14-O15-H26 179°,4.46
4,C1-S2-C5-C6 177°; S2-C5-C6-O7 -106°; C5-C6-O7-C8 -180°; C6-O7-C8-C9 -180°; C5-N14-O15-H26 179°,5.76

CS(=O)(=O)/C(COc1ccccc1)=N\O

conformer,shape,energy above the lowest (kJ/mol)
1,C1-S2-C5-C6 -110°; S2-C5-C6-O7 77°; C5-C6-O7-C8 -172°; C6-O7-C8-C9 176°; C5-N14-O15-H26 179°,0.00
2,C1-S2-C5-C6 -107°; S2-C5-C6-O7 65°; C5-C6-O7-C8 71°; C6-O7-C8-C9 13°; C5-N14-O15-H26 179°,0.43
3,C1-S2-C5-C6 -109°; S2-C5-C6-O7 76°; C5-C6-O7-C8 -152°; C6-O7-C8-C9 56°; C5-N14-O15-H26 179°,2.53
4,C1-S2-C5-C6 -114°; S2-C5-C6-O7 109°; C5-C6-O7-C8 -61°; C6-O7-C8-C9 -55°; C5-N14-O15-H26 178°,4.05
5,C1-S2-C5-C6 130°; S2-C5-C6-O7 68°; C5-C6-O7-C8 -170°; C6-O7-C8-C9 172°; C5-N14-O15-H26 -178°,4.54

CS(=O)(=O)/C(C[SiH3])=N\O

conformer,shape,energy above the lowest (kJ/mol)
1,C1-S2-C5-C6 -127°; S2-C5-C6-Si7 68°; C5-N8-O9-H18 177°,0.00
2,C1-S2-C5-C6 122°; S2-C5-C6-Si7 -88°; C5-N8-O9-H18 -176°,0.64
3,C1-S2-C5-C6 -130°; S2-C5-C6-Si7 -75°; C5-N8-O9-H18 178°,1.42
4,C1-S2-C5-C6 18°; S2-C5-C6-Si7 77°; C5-N8-O9-H18 -179°,20.54